Conformers (calculated, gas phase, atoms numbered as in the SMILES, hydrogens last, ±0.1 kcal/mol):

**CSCCC(=O)[C@@H]1CCCc2ncc3nncnc3c21**

| conformer | shape | ΔE (kcal/mol) |
| --- | --- | --- |
| 1 | C1-S2-C3-C4 -178°; S2-C3-C4-C5 179°; C3-C4-C5-O6 -5°; C4-C5-C7-C8 -92° | 0.00 |
| 2 | C1-S2-C3-C4 -71°; S2-C3-C4-C5 178°; C3-C4-C5-O6 2°; C4-C5-C7-C8 -101° | 0.33 |
| 3 | C1-S2-C3-C4 72°; S2-C3-C4-C5 178°; C3-C4-C5-O6 2°; C4-C5-C7-C8 -100° | 0.50 |
| 4 | C1-S2-C3-C4 -93°; S2-C3-C4-C5 73°; C3-C4-C5-O6 31°; C4-C5-C7-C8 87° | 1.13 |
| 5 | C1-S2-C3-C4 74°; S2-C3-C4-C5 -174°; C3-C4-C5-O6 -33°; C4-C5-C7-C8 83° | 1.37 |

**CSCC[C@@]1(Br)C[C@@](C#CSC2CCC2)(CCO[C@@H](Cl)CC=O)O1**

| conformer | shape | ΔE (kcal/mol) |
| --- | --- | --- |
| 1 | C1-S2-C3-C4 72°; S2-C3-C4-C5 -172°; C3-C4-C5-Br6 -63°; C10-S11-C12-C13 56°; C7-C8-C16-C17 164° | 0.00 |
| 2 | C1-S2-C3-C4 -68°; S2-C3-C4-C5 -59°; C3-C4-C5-Br6 -56°; C10-S11-C12-C13 -161°; C7-C8-C16-C17 166° | 0.43 |
| 3 | C1-S2-C3-C4 -180°; S2-C3-C4-C5 -62°; C3-C4-C5-Br6 -57°; C10-S11-C12-C13 179°; C7-C8-C16-C17 -81° | 1.38 |
| 4 | C1-S2-C3-C4 74°; S2-C3-C4-C5 -172°; C3-C4-C5-Br6 -63°; C10-S11-C12-C13 50°; C7-C8-C16-C17 -82° | 2.12 |
| 5 | C1-S2-C3-C4 -177°; S2-C3-C4-C5 -170°; C3-C4-C5-Br6 -63°; C10-S11-C12-C13 -162°; C7-C8-C16-C17 165° | 2.32 |

**CSCC[C@@]1(Br)C[C@@](C#CSC2CCC2)(CCO[C@H](Cl)CC=O)O1**

| conformer | shape | ΔE (kcal/mol) |
| --- | --- | --- |
| 1 | C1-S2-C3-C4 -68°; S2-C3-C4-C5 -55°; C3-C4-C5-Br6 -56°; C10-S11-C12-C13 68°; C7-C8-C16-C17 -77° | 0.00 |
| 2 | C1-S2-C3-C4 -73°; S2-C3-C4-C5 172°; C3-C4-C5-Br6 65°; C10-S11-C12-C13 69°; C7-C8-C16-C17 -83° | 2.10 |
| 3 | C1-S2-C3-C4 72°; S2-C3-C4-C5 175°; C3-C4-C5-Br6 67°; C10-S11-C12-C13 -56°; C7-C8-C16-C17 166° | 2.15 |
| 4 | C1-S2-C3-C4 -68°; S2-C3-C4-C5 -63°; C3-C4-C5-Br6 -58°; C10-S11-C12-C13 -171°; C7-C8-C16-C17 -77° | 2.71 |
| 5 | C1-S2-C3-C4 -179°; S2-C3-C4-C5 178°; C3-C4-C5-Br6 177°; C10-S11-C12-C13 -54°; C7-C8-C16-C17 -70° | 3.77 |

**CSCC[C@]1(F)NC[C@@H](NN)CN1**

| conformer | shape | ΔE (kcal/mol) |
| --- | --- | --- |
| 1 | C1-S2-C3-C4 -73°; S2-C3-C4-C5 179°; C3-C4-C5-F6 179°; C8-C9-N10-N11 -70°; C9-N10-N11-H26 -87°; C4 on C5 equatorial; F6 on C5 axial; N10 on C9 equatorial | 0.00 |
| 2 | C1-S2-C3-C4 -179°; S2-C3-C4-C5 -180°; C3-C4-C5-F6 -180°; C8-C9-N10-N11 58°; C9-N10-N11-H26 88°; C4 on C5 equatorial; F6 on C5 axial; N10 on C9 equatorial | 1.58 |
| 3 | C1-S2-C3-C4 175°; S2-C3-C4-C5 -77°; C3-C4-C5-F6 -50°; C8-C9-N10-N11 55°; C9-N10-N11-H26 -92°; C4 on C5 equatorial; F6 on C5 axial; N10 on C9 equatorial | 1.80 |
| 4 | C1-S2-C3-C4 -175°; S2-C3-C4-C5 77°; C3-C4-C5-F6 50°; C8-C9-N10-N11 57°; C9-N10-N11-H26 88°; C4 on C5 equatorial; F6 on C5 axial; N10 on C9 equatorial | 1.83 |
| 5 | C1-S2-C3-C4 -178°; S2-C3-C4-C5 173°; C3-C4-C5-F6 -59°; C8-C9-N10-N11 55°; C9-N10-N11-H26 -92°; C4 on C5 equatorial; F6 on C5 axial; N10 on C9 equatorial | 2.00 |

**CSCC[C@@]12NCCC[C@@]1(OCC1CCCC1)NCN2CO**

| conformer | shape | ΔE (kcal/mol) |
| --- | --- | --- |
| 1 | C1-S2-C3-C4 179°; S2-C3-C4-C5 173°; C3-C4-C5-N6 57°; C9-C10-O11-C12 66°; C10-O11-C12-C13 172°; C4 on C5 axial; N20 on C5 equatorial; O11 on C10 axial; N18 on C10 equatorial; hydrogen bond O22-H···N6 2.12 Å | 0.00 |
| 2 | C1-S2-C3-C4 71°; S2-C3-C4-C5 -172°; C3-C4-C5-N6 172°; C9-C10-O11-C12 71°; C10-O11-C12-C13 179°; C4 on C5 axial; N20 on C5 equatorial; O11 on C10 axial; N18 on C10 equatorial; hydrogen bond O22-H···N6 2.09 Å | 1.30 |
| 3 | C1-S2-C3-C4 74°; S2-C3-C4-C5 -176°; C3-C4-C5-N6 -178°; C9-C10-O11-C12 62°; C10-O11-C12-C13 164°; C4 on C5 axial; N20 on C5 equatorial; O11 on C10 axial; N18 on C10 equatorial | 1.49 |
| 4 | C1-S2-C3-C4 72°; S2-C3-C4-C5 -175°; C3-C4-C5-N6 -179°; C9-C10-O11-C12 64°; C10-O11-C12-C13 172°; C4 on C5 axial; N20 on C5 equatorial; O11 on C10 axial; N18 on C10 equatorial; hydrogen bond O22-H···N6 2.06 Å | 2.19 |
| 5 | C1-S2-C3-C4 -177°; S2-C3-C4-C5 -168°; C3-C4-C5-N6 48°; C9-C10-O11-C12 105°; C10-O11-C12-C13 -74°; C4 on C5 axial; N20 on C5 equatorial; O11 on C10 axial; N18 on C10 equatorial | 3.81 |

**CSCC[C@@H]1C[C@@H](C(=O)N[C@@H]2CC[C@@H]3SCC[C@@H]3C2)CO1**

| conformer | shape | ΔE (kcal/mol) |
| --- | --- | --- |
| 1 | C1-S2-C3-C4 57°; S2-C3-C4-C5 52°; C3-C4-C5-C6 38°; C6-C7-C8-O9 53°; C7-C8-N10-C11 179°; N10 on C11 equatorial; S15 on C14 axial; C17 on C18 equatorial | 0.00 |
| 2 | C1-S2-C3-C4 57°; S2-C3-C4-C5 54°; C3-C4-C5-C6 40°; C6-C7-C8-O9 2°; C7-C8-N10-C11 -178°; N10 on C11 equatorial; S15 on C14 axial; C17 on C18 equatorial | 2.95 |
| 3 | C1-S2-C3-C4 68°; S2-C3-C4-C5 177°; C3-C4-C5-C6 -67°; C6-C7-C8-O9 -106°; C7-C8-N10-C11 178°; hydrogen bond N10-H···O21 2.07 Å | 3.34 |
| 4 | C1-S2-C3-C4 -70°; S2-C3-C4-C5 -179°; C3-C4-C5-C6 178°; C6-C7-C8-O9 141°; C7-C8-N10-C11 -175° | 4.06 |
| 5 | C1-S2-C3-C4 -68°; S2-C3-C4-C5 -175°; C3-C4-C5-C6 -63°; C6-C7-C8-O9 32°; C7-C8-N10-C11 -175° | 4.17 |